Calculated bond dissociation enthalpy by substituent (gas phase, 298.15 K, from a machine-learned potential, ±0.4 kcal/mol)

substituent      molecule         product                  bond dissociation enthalpy (kcal/mol)
mercapto         NCC(N)CS         NC[CH]CS + [NH2]         86.5
trifluoromethyl  NCC(N)CC(F)(F)F  NC[CH]CC(F)(F)F + [NH2]  87.6
ethyl            CCCC(N)CN        CCC[CH]CN + [NH2]        87.6
methoxycarbonyl  COC(=O)CC(N)CN   COC(=O)C[CH]CN + [NH2]   88.6
ethynyl          C#CCC(N)CN       C#CC[CH]CN + [NH2]       89.1